## Bond dissociation enthalpies, calculated (gas phase, 298.15 K, ±0.5 kcal/mol)

### CC(=O)CC(N)C[N+](=O)[O-]

| bond | radicals formed | bond dissociation enthalpy (kcal/mol) |
| --- | --- | --- |
| C-N | [CH2]C(N)CC(C)=O + O=[N+][O-] | 62.5 |
| C-C | [CH2]C(C)=O + N[CH]C[N+](=O)[O-] | 75.9 |
| C-C | CC(=O)C[CH]N + [CH2][N+](=O)[O-] | 84.0 |
| C-C | acetyl radical, C[C]=O + [CH2]C(N)C[N+](=O)[O-] | 86.2 |
| C-C | methyl radical, [CH3] + NC(C[C]=O)C[N+](=O)[O-] | 86.8 |
| C-N | CC(=O)C[CH]C[N+](=O)[O-] + amino radical, [NH2] | 87.2 |
| C-H | CC(=O)C[C](N)C[N+](=O)[O-] + hydrogen atom, [H] | 90.8 |
| C-H | CC(=O)[CH]C(N)C[N+](=O)[O-] + hydrogen atom, [H] | 94.3 |
| C-H | [CH2]C(=O)CC(N)C[N+](=O)[O-] + hydrogen atom, [H] | 96.8 |
| C-H | CC(=O)CC(N)[CH][N+](=O)[O-] + hydrogen atom, [H] | 97.2 |
| N-H | CC(=O)CC([NH])C[N+](=O)[O-] + hydrogen atom, [H] | 101.9 |

### CC(=O)NCC(N)CC#N

| bond | radicals formed | bond dissociation enthalpy (kcal/mol) |
| --- | --- | --- |
| C-C | CC(=O)NC[CH]N + [CH2]C#N | 76.4 |
| C-C | [CH2]NC(C)=O + N#CC[CH]N | 78.5 |
| C-N | CC(=O)NC[CH]CC#N + amino radical, [NH2] | 88.1 |
| C-C | methyl radical, [CH3] + N#CCC(N)CN[C]=O | 89.2 |
| C-H | CC(=O)NC[C](N)CC#N + hydrogen atom, [H] | 91.3 |
| C-H | CC(=O)N[CH]C(N)CC#N + hydrogen atom, [H] | 92.4 |
| C-H | CC(=O)NCC(N)[CH]C#N + hydrogen atom, [H] | 93.5 |
| C-N | acetyl radical, C[C]=O + N#CCC(N)C[NH] | 96.6 |
| C-N | CC([NH])=O + [CH2]C(N)CC#N | 97.6 |
| C-H | [CH2]C(=O)NCC(N)CC#N + hydrogen atom, [H] | 98.1 |
| N-H | CC(=O)NCC([NH])CC#N + hydrogen atom, [H] | 101.7 |
| N-H | CC(=O)[N]CC(N)CC#N + hydrogen atom, [H] | 107.5 |
| C-C | [CH2]C(N)CNC(C)=O + [C]#N | 121.8 |

### CC(=O)NCC(N)CC(N)=O

| bond | radicals formed | bond dissociation enthalpy (kcal/mol) |
| --- | --- | --- |
| C-C | [CH2]NC(C)=O + N[CH]CC(N)=O | 80.0 |
| C-C | CC(=O)NC[CH]N + [CH2]C(N)=O | 82.6 |
| C-N | CC(=O)NC[CH]CC(N)=O + amino radical, [NH2] | 86.8 |
| C-C | methyl radical, [CH3] + NC(=O)CC(N)CN[C]=O | 89.5 |
| C-H | CC(=O)NC[C](N)CC(N)=O + hydrogen atom, [H] | 90.7 |
| C-C | [CH2]C(N)CNC(C)=O + N[C]=O | 91.2 |
| C-H | CC(=O)N[CH]C(N)CC(N)=O + hydrogen atom, [H] | 94.6 |
| C-H | CC(=O)NCC(N)[CH]C(N)=O + hydrogen atom, [H] | 97.4 |
| C-H | [CH2]C(=O)NCC(N)CC(N)=O + hydrogen atom, [H] | 97.8 |
| C-N | acetyl radical, C[C]=O + [NH]CC(N)CC(N)=O | 98.3 |
| C-N | CC([NH])=O + [CH2]C(N)CC(N)=O | 99.6 |
| N-H | CC(=O)NCC([NH])CC(N)=O + hydrogen atom, [H] | 100.3 |
| C-N | CC(=O)NCC(N)C[C]=O + amino radical, [NH2] | 101.4 |
| N-H | CC(=O)[N]CC(N)CC(N)=O + hydrogen atom, [H] | 108.5 |
| N-H | CC(=O)NCC(N)CC([NH])=O + hydrogen atom, [H] | 113.3 |

### CC(=O)NCC(N)CCl

| bond | radicals formed | bond dissociation enthalpy (kcal/mol) |
| --- | --- | --- |
| C-C | [CH2]NC(C)=O + N[CH]CCl | 75.8 |
| C-C | CC(=O)NC[CH]N + [CH2]Cl | 81.9 |
| C-Cl | [CH2]C(N)CNC(C)=O + chlorine atom, [Cl] | 85.8 |
| C-H | CC(=O)NC[C](N)CCl + hydrogen atom, [H] | 86.0 |
| C-N | CC(=O)NC[CH]CCl + amino radical, [NH2] | 87.2 |
| C-C | methyl radical, [CH3] + NC(CCl)CN[C]=O | 88.8 |
| C-H | CC(=O)N[CH]C(N)CCl + hydrogen atom, [H] | 92.4 |
| C-N | acetyl radical, C[C]=O + [NH]CC(N)CCl | 96.6 |
| C-N | CC([NH])=O + [CH2]C(N)CCl | 97.3 |
| C-H | CC(=O)NCC(N)[CH]Cl + hydrogen atom, [H] | 98.5 |
| C-H | [CH2]C(=O)NCC(N)CCl + hydrogen atom, [H] | 98.9 |
| N-H | CC(=O)NCC([NH])CCl + hydrogen atom, [H] | 101.0 |
| N-H | CC(=O)[N]CC(N)CCl + hydrogen atom, [H] | 107.8 |